## Computed bond strengths (gas phase, 298.15 K, machine-learned potential, ±0.5 kcal/mol)

### COc1ccc2cc(C)oc2c1

| bond | radicals formed | bond dissociation enthalpy (kcal/mol) |
| --- | --- | --- |
| C-O | methyl radical ([CH3]) + Cc1cc2ccc([O])cc2o1 | 60.7 |
| C-H | [CH2]c1cc2ccc(OC)cc2o1 + hydrogen atom ([H]) | 86.0 |
| C-H | [CH2]Oc1ccc2cc(C)oc2c1 + hydrogen atom ([H]) | 97.5 |
| C-O | methoxy radical (C[O]) + Cc1cc2cc[c]cc2o1 | 101.4 |
| C-H | COc1c[c]c2cc(C)oc2c1 + hydrogen atom ([H]) | 113.3 |
| C-C | COc1ccc2c[c]oc2c1 + methyl radical ([CH3]) | 113.4 |
| C-H | COc1[c]cc2cc(C)oc2c1 + hydrogen atom ([H]) | 113.5 |
| C-H | COc1[c]c2oc(C)cc2cc1 + hydrogen atom ([H]) | 115.1 |
| C-H | COc1ccc2[c]c(C)oc2c1 + hydrogen atom ([H]) | 120.0 |

### CC(=O)OCC=CC(=O)CC(N)=O

| bond | radicals formed | bond dissociation enthalpy (kcal/mol) |
| --- | --- | --- |
| C-O | CC([O])=O + [CH2]C=CC(=O)CC(N)=O | 70.8 |
| C-H | CC(=O)O[CH]C=CC(=O)CC(N)=O + hydrogen atom ([H]) | 79.0 |
| C-C | CC(=O)OCC=C[C]=O + [CH2]C(N)=O | 81.1 |
| C-C | [CH2]C(=O)C=CCOC(C)=O + N[C]=O | 82.7 |
| C-H | CC(=O)OCC=CC(=O)[CH]C(N)=O + hydrogen atom ([H]) | 90.4 |
| C-C | methyl radical ([CH3]) + NC(=O)CC(=O)C=CCO[C]=O | 95.3 |
| C-C | [CH]=CCOC(C)=O + NC(=O)C[C]=O | 98.1 |
| C-H | [CH2]C(=O)OCC=CC(=O)CC(N)=O + hydrogen atom ([H]) | 98.5 |
| C-O | acetyl radical (C[C]=O) + NC(=O)CC(=O)C=CC[O] | 99.9 |
| C-C | [CH2]OC(C)=O + [CH]=CC(=O)CC(N)=O | 100.2 |
| C-N | CC(=O)OCC=CC(=O)C[C]=O + amino radical ([NH2]) | 101.5 |
| C-H | CC(=O)OCC=[C]C(=O)CC(N)=O + hydrogen atom ([H]) | 108.0 |
| C-H | CC(=O)OC[C]=CC(=O)CC(N)=O + hydrogen atom ([H]) | 110.3 |
| N-H | CC(=O)OCC=CC(=O)CC([NH])=O + hydrogen atom ([H]) | 114.2 |

### COCC(C)CC#N

| bond | radicals formed | bond dissociation enthalpy (kcal/mol) |
| --- | --- | --- |
| C-O | methyl radical ([CH3]) + CC(C[O])CC#N | 84.6 |
| C-C | C[CH]COC + [CH2]C#N | 84.6 |
| C-O | methoxy radical (C[O]) + [CH2]C(C)CC#N | 87.4 |
| C-C | [CH2]OC + C[CH]CC#N | 88.0 |
| C-C | COC[CH]CC#N + methyl radical ([CH3]) | 91.9 |
| C-H | COCC(C)[CH]C#N + hydrogen atom ([H]) | 93.9 |
| C-H | CO[CH]C(C)CC#N + hydrogen atom ([H]) | 95.7 |
| C-H | [CH2]OCC(C)CC#N + hydrogen atom ([H]) | 96.9 |
| C-H | COC[C](C)CC#N + hydrogen atom ([H]) | 99.4 |
| C-H | [CH2]C(CC#N)COC + hydrogen atom ([H]) | 102.4 |
| C-C | [CH2]C(C)COC + [C]#N | 122.8 |

### O=CCNCO

| bond | radicals formed | bond dissociation enthalpy (kcal/mol) |
| --- | --- | --- |
| C-H | O=C[CH]NCO + hydrogen atom ([H]) | 76.7 |
| C-C | formyl radical ([CH]=O) + [CH2]NCO | 77.0 |
| C-N | [CH2]C=O + [NH]CO | 78.0 |
| C-N | [NH]CC=O + [CH2]O | 86.3 |
| C-H | O=[C]CNCO + hydrogen atom ([H]) | 89.7 |
| C-O | [CH2]NCC=O + hydroxyl radical ([OH]) | 92.8 |
| C-H | O=CCN[CH]O + hydrogen atom ([H]) | 95.2 |
| N-H | O=CC[N]CO + hydrogen atom ([H]) | 99.0 |
| O-H | [O]CNCC=O + hydrogen atom ([H]) | 106.5 |

### CC(=O)CC1C=CC=CC1=O

| bond | radicals formed | bond dissociation enthalpy (kcal/mol) |
| --- | --- | --- |
| C-C | [CH2]C(C)=O + O=C1[CH]C=CC=C1 | 54.1 |
| C-H | CC(=O)C[C]1C=CC=CC1=O + hydrogen atom ([H]) | 67.5 |
| C-C | acetyl radical (C[C]=O) + [CH2]C1C=CC=CC1=O | 85.4 |
| C-C | methyl radical ([CH3]) + O=[C]CC1C=CC=CC1=O | 85.5 |
| C-H | CC(=O)[CH]C1C=CC=CC1=O + hydrogen atom ([H]) | 93.8 |
| C-H | [CH2]C(=O)CC1C=CC=CC1=O + hydrogen atom ([H]) | 96.6 |
| C-H | CC(=O)CC1C=C[C]=CC1=O + hydrogen atom ([H]) | 110.2 |
| C-H | CC(=O)CC1[C]=CC=CC1=O + hydrogen atom ([H]) | 110.3 |
| C-H | CC(=O)CC1C=[C]C=CC1=O + hydrogen atom ([H]) | 112.5 |
| C-H | CC(=O)CC1C=CC=[C]C1=O + hydrogen atom ([H]) | 113.8 |

### CN1CCC(O)CC1

| bond | radicals formed | bond dissociation enthalpy (kcal/mol) |
| --- | --- | --- |
| C-N | methyl radical ([CH3]) + OC1CC[N]CC1 | 80.7 |
| C-H | CN1[CH]CC(O)CC1 + hydrogen atom ([H]) | 91.9 |
| C-H | [CH2]N1CCC(O)CC1 + hydrogen atom ([H]) | 92.8 |
| C-H | CN1CC[C](O)CC1 + hydrogen atom ([H]) | 94.3 |
| C-O | CN1CC[CH]CC1 + hydroxyl radical ([OH]) | 95.9 |
| C-H | CN1C[CH]C(O)CC1 + hydrogen atom ([H]) | 100.8 |
| O-H | CN1CCC([O])CC1 + hydrogen atom ([H]) | 105.8 |

### CC(C)C(C)C(=O)O

| bond | radicals formed | bond dissociation enthalpy (kcal/mol) |
| --- | --- | --- |
| C-C | isopropyl radical (C[CH]C) + C[CH]C(=O)O | 79.6 |
| C-C | CC(C)[CH]C(=O)O + methyl radical ([CH3]) | 82.4 |
| C-C | methyl radical ([CH3]) + C[CH]C(C)C(=O)O | 88.3 |
| C-H | C[C](C(=O)O)C(C)C + hydrogen atom ([H]) | 90.4 |
| C-C | C[CH]C(C)C + O=[C]O | 91.0 |
| C-H | C[C](C)C(C)C(=O)O + hydrogen atom ([H]) | 96.5 |
| C-H | [CH2]C(C)C(C)C(=O)O + hydrogen atom ([H]) | 101.6 |
| C-H | [CH2]C(C(=O)O)C(C)C + hydrogen atom ([H]) | 101.8 |
| C-O | CC(C)C(C)[C]=O + hydroxyl radical ([OH]) | 108.7 |
| O-H | CC(C)C(C)C([O])=O + hydrogen atom ([H]) | 109.0 |

### C=CC1(C=O)SCCC1(COC(F)(F)F)C(N)=O

| bond | radicals formed | bond dissociation enthalpy (kcal/mol) |
| --- | --- | --- |
| C-C | C=C[C]1SCCC1(COC(F)(F)F)C(N)=O + formyl radical ([CH]=O) | 57.6 |
| C-C | vinyl radical ([CH]=C) + NC(=O)C1(COC(F)(F)F)CCS[C]1C=O | 75.3 |
| C-C | C=CC1(C=O)SCC[C]1C(N)=O + [CH2]OC(F)(F)F | 80.4 |
| C-C | C=CC1(C=O)SCC[C]1COC(F)(F)F + N[C]=O | 80.5 |
| C-H | C=CC1([C]=O)SCCC1(COC(F)(F)F)C(N)=O + hydrogen atom ([H]) | 88.8 |
| C-H | C=CC1(C=O)S[CH]CC1(COC(F)(F)F)C(N)=O + hydrogen atom ([H]) | 92.8 |
| C-H | C=CC1(C=O)SC[CH]C1(COC(F)(F)F)C(N)=O + hydrogen atom ([H]) | 95.5 |
| C-O | [CH2]C1(C(N)=O)CCSC1(C=C)C=O + [O]C(F)(F)F | 96.9 |
| C-H | C=CC1(C=O)SCCC1([CH]OC(F)(F)F)C(N)=O + hydrogen atom ([H]) | 98.4 |
| C-N | C=CC1(C=O)SCCC1([C]=O)COC(F)(F)F + amino radical ([NH2]) | 100.1 |
| C-O | C=CC1(C=O)SCCC1(C[O])C(N)=O + F[C](F)F | 102.6 |
| C-H | C=[C]C1(C=O)SCCC1(COC(F)(F)F)C(N)=O + hydrogen atom ([H]) | 106.8 |
| N-H | C=CC1(C=O)SCCC1(COC(F)(F)F)C([NH])=O + hydrogen atom ([H]) | 109.8 |
| C-H | [CH]=CC1(C=O)SCCC1(COC(F)(F)F)C(N)=O + hydrogen atom ([H]) | 111.4 |
| C-F | C=CC1(C=O)SCCC1(CO[C](F)F)C(N)=O + fluorine atom ([F]) | 126.4 |